Bond strengths of CP(C)COC(=N)Cc1ccccc1 (calculated, isolated molecules, 298.15 K, ±2 kJ/mol)

bond: radicals formed | bond dissociation enthalpy (kJ/mol)
- C-P: methyl radical, [CH3] + C[P]COC(=N)Cc1ccccc1 | 316.4
- C-P: C[P]C + [CH2]OC(=N)Cc1ccccc1 | 296.4
- C-O: [CH2]P(C)C + N=C([O])Cc1ccccc1 | 310.9
- C-O: CP(C)C[O] + N=[C]Cc1ccccc1 | 384.8
- C-C: CP(C)CO[C]=N + benzyl radical, [CH2]c1ccccc1 | 345.7
- C-C: [CH2]C(=N)OCP(C)C + phenyl radical, [c]1ccccc1 | 408.6
- C-H: [CH2]P(C)COC(=N)Cc1ccccc1 + hydrogen atom, [H] | 409.5
- C-H: CP(C)[CH]OC(=N)Cc1ccccc1 + hydrogen atom, [H] | 396.9
- N-H: CP(C)COC(=[N])Cc1ccccc1 + hydrogen atom, [H] | 410.3
- C-H: CP(C)COC(=N)[CH]c1ccccc1 + hydrogen atom, [H] | 365.6
- C-H: CP(C)COC(=N)Cc1[c]cccc1 + hydrogen atom, [H] | 472.3
- C-H: CP(C)COC(=N)Cc1c[c]ccc1 + hydrogen atom, [H] | 471.8
- C-H: CP(C)COC(=N)Cc1cc[c]cc1 + hydrogen atom, [H] | 473.3